## Reaction enthalpies from bond strengths (calculated, gas phase, 298.15 K, bond dissociation enthalpies in kJ/mol, from a machine-learned potential, ±2 kJ/mol)

N#Cc1cccc(CN)c1O + [H][H] -> C#N + NCc1ccccc1O
Broken: C-C in N#Cc1cccc(CN)c1O 568, H-H in [H][H] 435
Formed: C-H in C#N 528, C-H in NCc1ccccc1O 479
ΔH = 1003 - 1007 = -4 kJ/mol